Geometry, computed (isolated molecules, Å, at the energy minimum)

O[C@H](Cc1ccc(F)cc1)OC(F)(F)F, C9H8F4O2:

Rotational constants (GHz): 1.054, 0.334, 0.288

23
C9H8F4O2
F -1.8622 -0.9942 1.6860
F -0.7116 -2.5118 2.6884
H -0.6196 1.4341 -2.1163
C -1.1552 -2.1138 1.5125
H -1.2181 -3.4005 -1.1192
C 0.6475 0.5616 -0.6198
H -0.6738 3.6789 -1.0449
C 1.3455 0.8045 0.5628
C 0.6394 -0.8047 -1.2465
H 0.4773 -0.7333 -2.3210
O -0.4753 -2.8679 -1.4138
C -0.1175 2.8637 -0.6074
C -0.0789 1.6035 -1.1939
C -0.4551 -1.6878 -0.6910
H 1.9098 0.0048 1.0220
C 1.3220 2.0568 1.1643
O -0.1161 -1.9491 0.6901
H 1.8589 2.2576 2.0792
H 1.5854 -1.3216 -1.0865
F -2.0248 -3.0376 1.0553
H -1.4233 -1.1827 -0.7050
F 0.5592 4.2765 1.1396
C 0.5866 3.0630 0.5649

OC/C(=C/Cl)C1CC1, C6H9ClO:

Rotational constants (GHz): 2.460, 1.123, 0.856

17
C6H9ClO
C 0.7979 -0.5783 0.2742
O -1.1171 1.3697 -1.2159
H -0.3770 1.9882 0.5448
C -0.5706 -0.1385 0.6221
H 1.4889 1.3670 -0.5614
H -1.7460 0.7273 -1.5520
H 0.5410 -0.4447 -1.9329
H 2.8273 0.2756 0.0210
C -1.0632 1.2174 0.1977
H 1.8595 -1.5894 -1.3917
H -2.0398 1.4114 0.6473
C 1.8096 0.3642 -0.3257
H 1.1963 -1.3259 0.9442
C 1.2405 -0.7348 -1.1663
Cl -1.0311 -2.4616 1.9420
H -2.4037 -0.5595 1.6120
C -1.4124 -0.8882 1.3406

C=C[C@H](CC(=O)O)S/C=C/C(F)(F)F, C8H9F3O2S:

Rotational constants (GHz): 0.873, 0.298, 0.268

23
C8H9F3O2S
C 0.1205 2.0688 -0.8702
H -1.2716 -2.8436 -1.2411
C -0.3511 -2.2829 -1.3213
C 0.8260 -3.0633 -1.7882
H 2.0192 2.6533 -1.5501
O -0.6195 -0.0488 3.4714
H 1.9882 1.8399 0.1030
H 0.6825 -0.4628 -1.1372
F 1.9583 -2.3525 -1.7777
H 0.5837 0.2528 1.3568
H -1.3196 -0.1834 4.1230
F 1.0283 -4.1436 -1.0191
H 0.4501 1.9386 1.8323
H -0.3776 2.4226 -1.7648
C -0.7808 1.4367 0.1422
C -0.2638 -0.9816 -1.0415
C -1.1358 0.7465 2.5171
C -0.1164 1.0805 1.4602
S -1.6340 -0.0118 -0.5859
O -2.2649 1.1585 2.5467
F 0.6552 -3.5156 -3.0398
H -1.6207 2.1024 0.3477
C 1.4437 2.1892 -0.7632

C=C[C@H](CC(=O)O)S/C=C\C(F)(F)F, C8H9F3O2S:

Rotational constants (GHz): 0.869, 0.331, 0.278

23
C8H9F3O2S
O -0.0334 1.7485 2.9196
C 0.0648 -0.3426 1.8239
H 1.9041 -1.1210 1.0821
F 1.1593 2.1342 -2.7129
H -0.9045 0.0046 1.4706
H -1.1166 -3.7650 0.0976
C 0.8872 -0.9740 0.7132
S 1.1761 0.2059 -0.6588
C -0.1421 2.1269 -3.0107
C -0.8106 -2.8227 0.5271
H -0.1181 -1.0799 2.6102
C -0.4329 0.2763 -1.3205
H 0.5159 2.4228 3.3400
C 0.8059 0.8001 2.4670
H -1.4853 -2.3638 1.2365
C 0.3569 -2.2721 0.1945
H -1.9332 0.9854 -2.5924
F -0.2471 1.9637 -4.3380
C -0.9025 1.0765 -2.2831
O 1.9988 0.8597 2.6018
H -1.1192 -0.4485 -0.8988
F -0.6179 3.3523 -2.7405
H 0.9942 -2.7671 -0.5284

CC(=O)O[C@H]1C[C@H](N(C)C)OC1=O, C8H13NO4:

Rotational constants (GHz): 1.593, 0.474, 0.410

26
C8H13NO4
H 1.2701 0.1892 0.5624
O 1.0439 -0.0912 2.9092
H -0.5683 -2.5671 -3.5355
H 1.1163 2.9178 3.6727
C 0.6356 1.0367 2.8134
H -0.5028 2.3469 4.0410
N -0.5310 -1.5285 -1.7307
C 0.8899 -1.7367 -1.5010
H -2.1403 -0.3435 -1.3611
H -1.9168 -1.4525 -3.2918
C -0.8450 -0.2884 0.4016
H 1.5104 -0.9442 -1.9386
C 0.5328 2.0349 3.9236
H -1.7234 0.1448 0.8781
H -0.3192 -0.8205 -3.7291
H 0.8969 1.5889 4.8415
H 1.0987 -1.8078 -0.4357
O 0.2035 1.5668 1.6472
H 1.1783 -2.6812 -1.9569
H -0.6474 -1.2583 0.8456
O 0.7562 2.5718 -0.9487
C -1.0846 -0.3813 -1.1063
C 0.3034 0.6909 0.5339
O -0.5366 0.8776 -1.6435
C 0.2253 1.5227 -0.7395
C -0.8458 -1.5877 -3.1516

O=C[C@](Br)(NO)c1cccc(C(F)(F)F)c1, C9H7BrF3NO2:

Rotational constants (GHz): 0.711, 0.242, 0.201

23
C9H7BrF3NO2
C 1.1901 -0.4852 1.8731
C -0.0679 0.3267 -0.0269
C 0.0741 -3.4300 -0.2198
C -0.2355 -0.9786 -0.4675
H -0.7821 -1.1822 -1.3759
H 0.7894 1.5866 1.4863
Br -1.5971 1.0779 -2.4181
C 0.5917 2.3338 -1.3325
C -0.5853 1.5480 -0.7604
H 1.4299 -2.6210 1.9948
C 1.0158 -1.7950 1.4368
C 0.3058 -2.0298 0.2697
F -1.2065 -3.7948 -0.0683
O 0.8643 3.4545 -0.9897
C 0.6553 0.5687 1.1489
H 1.7464 -0.2874 2.7776
H -2.1269 1.8252 0.5010
H -1.2036 4.1492 -0.3341
F 0.8190 -4.3231 0.4355
H 1.1833 1.7783 -2.0752
O -1.8856 3.4843 -0.4805
F 0.3575 -3.5491 -1.5219
N -1.3322 2.3431 0.1472